Computed enthalpies of homolysis (gas phase, 298.15 K, machine-learned potential, ±0.02 eV):

N#CCC=NO:

bond: radicals formed | enthalpy of homolysis (eV)
C-C: [C]#N + [CH2]C=NO | 4.525
C-C: [CH2]C#N + [CH]=NO | 3.838
N-O: [N]=CCC#N + [OH] | 2.762
C-H: N#C[CH]C=NO + [H] | 3.592
C-H: N#CC[C]=NO + [H] | 4.646
O-H: N#CCC=N[O] + [H] | 3.719

N#Cc1ccc(C=NO)cc1:

C-C: [C]#N + ON=Cc1cc[c]cc1 | 5.795
C-C: N#Cc1cc[c]cc1 + [CH]=NO | 4.868
N-O: [N]=Cc1ccc(C#N)cc1 + [OH] | 2.759
C-H: N#Cc1[c]cc(C=NO)cc1 + [H] | 4.968
C-H: N#Cc1c[c]c(C=NO)cc1 + [H] | 4.936
C-H: N#Cc1ccc([C]=NO)cc1 + [H] | 4.509
O-H: N#Cc1ccc(C=N[O])cc1 + [H] | 3.620